Geometry and vibrations of CN(C)COC(=N)Cc1ccc(C(F)(F)F)cc1, C12H15F3N2O (computed, gas phase, Å, at the energy minimum)

Frequencies (harmonic, cm-1): 6, 15, 22, 35, 61, 67, 99, 119, 174, 190, 228, 235, 235, 267, 293, 325, 368, 406, 408, 417, 419, 452, 510, 550, 552, 585, 603, 629, 646, 684, 753, 782, 833, 856, 857, 868, 877, 930, 953, 956, 979, 993, 1039, 1044, 1078, 1091, 1109, 1123, 1125, 1127, 1178, 1194, 1197, 1206, 1212, 1233, 1238, 1310, 1336, 1350, 1358, 1359, 1360, 1381, 1441, 1445, 1449, 1472, 1476, 1489, 1502, 1509, 1514, 1530, 1562, 1630, 1670, 1702, 2989, 2991, 3054, 3078, 3082, 3083, 3099, 3124, 3126, 3140, 3182, 3183, 3210, 3213, 3514
Zero-point energy: 690 kJ/mol
Entropy at 298.15 K (vibrations below 60 cm^-1 counted as 60): 570.6 J/(mol K)
Rotational constants (GHz): 1.561, 0.122, 0.121

33
CN(C)COC(=N)Cc1ccc(C(F)(F)F)cc1 C12H15F3N2O
H 0.638 -1.962 2.791
C -0.454 2.031 -1.395
H 1.783 -0.603 2.762
C -2.687 2.697 -1.976
H 3.116 -4.486 2.319
H 4.683 -2.622 2.286
H -0.200 -1.334 -1.226
H 3.889 -1.922 0.863
C 0.297 -0.465 0.637
H 1.384 -4.155 2.420
N -0.319 0.152 1.559
F -3.307 4.967 -1.965
H 4.057 -0.971 2.352
C -3.115 1.380 -1.855
C 1.541 -1.570 2.327
C -1.356 3.026 -1.747
C 2.326 -3.811 1.995
N 2.616 -2.473 2.479
F -4.895 3.510 -1.976
H 0.581 2.287 -1.212
C 0.113 -0.355 -0.862
H -2.538 -0.633 -1.403
C -2.205 0.392 -1.501
O 1.256 -1.361 0.910
H 1.094 -0.161 -1.297
H -4.151 1.131 -2.030
C 3.874 -1.970 1.958
C -0.866 0.704 -1.272
H -1.029 4.052 -1.839
C -3.655 3.756 -2.411
F -3.724 3.840 -3.749
H -1.001 0.787 1.156
H 2.254 -3.859 0.902